**Reaction energies (computed, gas phase, 298.15 K, ±1.7 to 4 kJ/mol)**

reaction: heat of reaction (kJ/mol), ΔG (kJ/mol), log10 K
CS(=O)(=O)CN=[N+]=[N-] + [H][H] ⇌ CS(=O)(=O)CN + N#N: -334.3, -342.9, 60.1
CS(=O)(=O)CN=[N+]=[N-] + C#C ⇌ CS(=O)(=O)Cn1ccnn1: -274.4, -221.7, 38.8
CS(=O)(=O)CN=[N+]=[N-] + ClCl ⇌ CS(=O)(=O)C(Cl)N=[N+]=[N-] + Cl: -104.4, -101.5, 17.8
CS(=O)(=O)CN=[N+]=[N-] + ClCl ⇌ [N-]=[N+]=NCS(=O)(=O)CCl + Cl: -94.5, -91.7, 16.1
CS(=O)CN=[N+]=[N-] + ClCl ⇌ [N-]=[N+]=NCS(=O)CCl + Cl: -105.8, -103.2, 18.1
CS(=O)CN=[N+]=[N-] + C#C ⇌ CS(=O)Cn1ccnn1: -278.0, -225.2, 39.4
CS(=O)CN=[N+]=[N-] + [H][H] ⇌ CS(=O)CN + N#N: -332.2, -340.3, 59.6
CS(=O)CN=[N+]=[N-] + ClCl ⇌ CS(=O)C(Cl)N=[N+]=[N-] + Cl: -114.5, -111.8, 19.6
CSCN=[N+]=[N-] + [H][H] ⇌ CSCN + N#N: -323.3, -330.6, 57.9
CSCN=[N+]=[N-] + C#C ⇌ CSCn1ccnn1: -274.9, -221.9, 38.9
CSCN=[N+]=[N-] + OO ⇌ CS(=O)CN=[N+]=[N-] + O: -211.8, -203.8, 35.7
CSCN=[N+]=[N-] + ClCl ⇌ [N-]=[N+]=NCSCCl + Cl: -113.1, -109.9, 19.2
CSCN=[N+]=[N-] + ClCl ⇌ CSC(Cl)N=[N+]=[N-] + Cl: -115.9, -113.3, 19.8
C[Si](C)(C)CN=[N+]=[N-] + ClCl ⇌ C[Si](C)(C)C(Cl)N=[N+]=[N-] + Cl: -127.9, -124.4, 21.8
C[Si](C)(C)CN=[N+]=[N-] + C#C ⇌ C[Si](C)(C)Cn1ccnn1: -281.2, -226.2, 39.6
C[Si](C)(C)CN=[N+]=[N-] + ClCl ⇌ C[Si](C)(CCl)CN=[N+]=[N-] + Cl: -106.9, -104.1, 18.2
C[Si](C)(C)CN=[N+]=[N-] + [H][H] ⇌ C[Si](C)(C)CN + N#N: -313.2, -319.9, 56.1
Cc1ccc(CN=[N+]=[N-])cc1 + ClCl ⇌ Cc1ccc(CN=[N+]=[N-])c(Cl)c1 + Cl: -122.4, -119.1, 20.9
Cc1ccc(CN=[N+]=[N-])cc1 + C ⇌ CN=[N+]=[N-] + Cc1ccc(C)cc1: 17.2, 6.4, -1.1
Cc1ccc(CN=[N+]=[N-])cc1 + ClCl ⇌ Cc1ccc(CN=[N+]=[N-])cc1Cl + Cl: -125.4, -120.0, 21.0
Cc1ccc(CN=[N+]=[N-])cc1 + C#C ⇌ Cc1ccc(Cn2ccnn2)cc1: -277.3, -224.1, 39.3
Cc1ccc(CN=[N+]=[N-])cc1 + O[N+](=O)[O-] ⇌ Cc1ccc(CN=[N+]=[N-])c([N+](=O)[O-])c1 + O: -116.5, -108.4, 19.0
Cc1ccc(CN=[N+]=[N-])cc1 + ClCl ⇌ Cc1ccc(C(Cl)N=[N+]=[N-])cc1 + Cl: -123.1, -120.8, 21.2
Cc1ccc(CN=[N+]=[N-])cc1 + O[N+](=O)[O-] ⇌ Cc1ccc(CN=[N+]=[N-])cc1[N+](=O)[O-] + O: -117.0, -106.8, 18.7
Cc1ccc(CN=[N+]=[N-])cc1 + ClCl ⇌ [N-]=[N+]=NCc1ccc(CCl)cc1 + Cl: -112.8, -108.4, 19.0
N#Cc1ccc(CN=[N+]=[N-])cc1 + O ⇌ [N-]=[N+]=NCc1ccc(C(N)=O)cc1: -75.1, -27.4, 4.8
N#Cc1ccc(CN=[N+]=[N-])cc1 + O[N+](=O)[O-] ⇌ N#Cc1ccc(CN=[N+]=[N-])cc1[N+](=O)[O-] + O: -95.5, -88.5, 15.5
N#Cc1ccc(CN=[N+]=[N-])cc1 + C#C ⇌ N#Cc1ccc(Cn2ccnn2)cc1: -276.9, -223.8, 39.2
N#Cc1ccc(CN=[N+]=[N-])cc1 + ClCl ⇌ N#Cc1ccc(CN=[N+]=[N-])c(Cl)c1 + Cl: -118.9, -116.8, 20.5
N#Cc1ccc(CN=[N+]=[N-])cc1 + C ⇌ C#N + Cc1ccc(CN=[N+]=[N-])cc1: 33.9, 29.0, -5.1
N#Cc1ccc(CN=[N+]=[N-])cc1 + ClCl ⇌ N#Cc1ccc(CN=[N+]=[N-])cc1Cl + Cl: -112.9, -110.1, 19.3
N#Cc1ccc(CN=[N+]=[N-])cc1 + O[N+](=O)[O-] ⇌ N#Cc1ccc(CN=[N+]=[N-])c([N+](=O)[O-])c1 + O: -106.1, -98.9, 17.3
N#Cc1ccc(CN=[N+]=[N-])cc1 + ClCl ⇌ N#Cc1ccc(C(Cl)N=[N+]=[N-])cc1 + Cl: -121.9, -119.5, 20.9
[N-]=[N+]=NCB(O)O + ClCl ⇌ [N-]=[N+]=NC(Cl)B(O)O + Cl: -116.1, -113.7, 19.9
[N-]=[N+]=NCB(O)O + [H][H] ⇌ NCB(O)O + N#N: -317.9, -323.6, 56.7
[N-]=[N+]=NCB(O)O + C#C ⇌ OB(O)Cn1ccnn1: -288.7, -233.4, 40.9
[N-]=[N+]=NCBr + Cl ⇌ [N-]=[N+]=NCCl + Br: 8.5, 8.4, -1.5
[N-]=[N+]=NCBr + C#C ⇌ BrCn1ccnn1: -266.7, -214.4, 37.6
[N-]=[N+]=NCBr + ClCl ⇌ [N-]=[N+]=NC(Cl)Br + Cl: -109.3, -106.6, 18.7
[N-]=[N+]=NCBr + [H][H] ⇌ NCBr + N#N: -343.5, -350.3, 61.4
[N-]=[N+]=NCBr + N ⇌ [N-]=[N+]=NCN + Br: 3.2, 5.1, -0.9
[N-]=[N+]=NCC(N)=O + [H][H] ⇌ NCC(N)=O + N#N: -328.7, -334.6, 58.6
[N-]=[N+]=NCC(N)=O + C ⇌ CC(N)=O + CN=[N+]=[N-]: 15.0, 1.8, -0.3
[N-]=[N+]=NCC(N)=O + O ⇌ N + [N-]=[N+]=NCC(=O)O: 12.7, 14.9, -2.6
[N-]=[N+]=NCC(N)=O + C ⇌ CCN=[N+]=[N-] + NC=O: 30.4, 21.7, -3.8
[N-]=[N+]=NCC(N)=O + ClCl ⇌ [N-]=[N+]=NC(Cl)C(N)=O + Cl: -111.5, -106.3, 18.6
[N-]=[N+]=NCC(N)=O + C#C ⇌ NC(=O)Cn1ccnn1: -277.5, -222.8, 39.0
[N-]=[N+]=NCC1CC1 + [H][H] ⇌ NCC1CC1 + N#N: -316.6, -323.9, 56.7
[N-]=[N+]=NCC1CC1 + ClCl ⇌ [N-]=[N+]=NC(Cl)C1CC1 + Cl: -127.0, -123.1, 21.6
[N-]=[N+]=NCC1CC1 + C ⇌ CC1CC1 + CN=[N+]=[N-]: 21.9, 12.8, -2.2
[N-]=[N+]=NCC1CC1 + [H][H] ⇌ CC(C)CN=[N+]=[N-]: -158.2, -125.1, 21.9
[N-]=[N+]=NCC1CC1 + [H][H] ⇌ CCCCN=[N+]=[N-]: -150.3, -118.1, 20.7
[N-]=[N+]=NCC1CC1 + ClCl ⇌ [N-]=[N+]=NCC1CC1Cl + Cl: -113.6, -111.6, 19.6
[N-]=[N+]=NCC1CC1 + C#C ⇌ c1cn(CC2CC2)nn1: -275.9, -223.4, 39.1
[N-]=[N+]=NCC1CCC1 + C ⇌ CC1CCC1 + CN=[N+]=[N-]: 20.9, 11.5, -2.0
[N-]=[N+]=NCC1CCC1 + ClCl ⇌ [N-]=[N+]=NCC1CCC1Cl + Cl: -136.5, -134.2, 23.5
[N-]=[N+]=NCC1CCC1 + ClCl ⇌ [N-]=[N+]=NCC1CC(Cl)C1 + Cl: -132.6, -130.4, 22.8
[N-]=[N+]=NCC1CCC1 + C#C ⇌ c1cn(CC2CCC2)nn1: -277.9, -223.8, 39.2
[N-]=[N+]=NCC1CCC1 + [H][H] ⇌ CCC(C)CN=[N+]=[N-]: -146.8, -116.1, 20.3
[N-]=[N+]=NCC1CCC1 + [H][H] ⇌ CCCCCN=[N+]=[N-]: -141.8, -112.5, 19.7
[N-]=[N+]=NCC1CCC1 + [H][H] ⇌ NCC1CCC1 + N#N: -316.3, -324.0, 56.8
[N-]=[N+]=NCC=O + [H][H] ⇌ NCC=O + N#N: -331.6, -340.7, 59.7
[N-]=[N+]=NCC=O + C ⇌ CC=O + CN=[N+]=[N-]: 5.2, -5.3, 0.9
[N-]=[N+]=NCC=O + CO ⇌ COC(O)CN=[N+]=[N-]: -63.8, -10.6, 1.8
[N-]=[N+]=NCC=O + C#N ⇌ N#CC(O)CN=[N+]=[N-]: -59.9, -14.3, 2.5
[N-]=[N+]=NCC=O + CN ⇌ CN=CCN=[N+]=[N-] + O: -25.1, -21.4, 3.8
[N-]=[N+]=NCC=O + ClCl ⇌ [N-]=[N+]=NC(Cl)C=O + Cl: -118.9, -116.6, 20.4
[N-]=[N+]=NCC=O + O ⇌ [N-]=[N+]=NCC(O)O: -43.8, 4.3, -0.8
[N-]=[N+]=NCC=O + C#C ⇌ O=CCn1ccnn1: -272.1, -220.2, 38.6